## Conformers (computed, gas phase, atoms numbered as in the SMILES, hydrogens last, from a machine-learned potential, ±0.1 kcal/mol)

### N#C[C@@H](CC=O)COc1ccccc1

{"conformer": "1", "shape": "C2-C3-C4-C5 -166°; C3-C4-C5-O6 5°; C2-C3-C7-O8 -67°; C3-C7-O8-C9 -180°; C7-O8-C9-C10 179°", "relative_energy_kcal_per_mol": 0.00}
{"conformer": "2", "shape": "C2-C3-C4-C5 -72°; C3-C4-C5-O6 -6°; C2-C3-C7-O8 176°; C3-C7-O8-C9 179°; C7-O8-C9-C10 1°", "relative_energy_kcal_per_mol": 0.53}
{"conformer": "3", "shape": "C2-C3-C4-C5 -164°; C3-C4-C5-O6 2°; C2-C3-C7-O8 59°; C3-C7-O8-C9 76°; C7-O8-C9-C10 6°", "relative_energy_kcal_per_mol": 0.73}
{"conformer": "4", "shape": "C2-C3-C4-C5 -164°; C3-C4-C5-O6 3°; C2-C3-C7-O8 63°; C3-C7-O8-C9 -178°; C7-O8-C9-C10 178°", "relative_energy_kcal_per_mol": 1.20}
{"conformer": "5", "shape": "C2-C3-C4-C5 -150°; C3-C4-C5-O6 25°; C2-C3-C7-O8 -177°; C3-C7-O8-C9 -179°; C7-O8-C9-C10 -3°", "relative_energy_kcal_per_mol": 1.37}

### N#C[C@@H](CC=O)Cc1ccc([N+](=O)[O-])cc1

{"conformer": "1", "shape": "C2-C3-C4-C5 -171°; C3-C4-C5-O6 5°; C2-C3-C7-C8 -73°; C3-C7-C8-C9 77°; C10-C11-N12-O13 -179°", "relative_energy_kcal_per_mol": 0.00}
{"conformer": "2", "shape": "C2-C3-C4-C5 -165°; C3-C4-C5-O6 4°; C2-C3-C7-C8 67°; C3-C7-C8-C9 85°; C10-C11-N12-O13 -1°", "relative_energy_kcal_per_mol": 0.10}
{"conformer": "3", "shape": "C2-C3-C4-C5 -70°; C3-C4-C5-O6 -8°; C2-C3-C7-C8 -68°; C3-C7-C8-C9 80°; C10-C11-N12-O13 1°", "relative_energy_kcal_per_mol": 1.51}
{"conformer": "4", "shape": "C2-C3-C4-C5 -71°; C3-C4-C5-O6 -9°; C2-C3-C7-C8 173°; C3-C7-C8-C9 -68°; C10-C11-N12-O13 180°", "relative_energy_kcal_per_mol": 1.66}
{"conformer": "5", "shape": "C2-C3-C4-C5 64°; C3-C4-C5-O6 5°; C2-C3-C7-C8 -178°; C3-C7-C8-C9 105°; C10-C11-N12-O13 0°", "relative_energy_kcal_per_mol": 1.72}